Calculated deprotonation enthalpies (gas phase, 298.15 K, machine-learned potential, ±2 kJ/mol)

**O=C(C=C(O)c1ccc(F)cc1)CC(F)(F)F**

ion formed: atom, deprotonation enthalpy (kJ/mol)
O=C(C=C([O-])c1ccc(F)cc1)CC(F)(F)F: O, 1379
O=C(C=C(O)c1ccc(F)cc1)[CH-]C(F)(F)F: C, 1410

**O=C(C=C(O)c1ccco1)CCl**

O=C(C=C([O-])c1ccco1)CCl: O, 1396
O=C(C=C(O)c1ccco1)[CH-]Cl: C, 1442

**O=C(C=C(O)c1cccs1)CS**

O=C(C=C([O-])c1cccs1)CS: O, 1384
O=C(C=C(O)c1cccs1)C[S-]: S, 1421
O=C(C=C(O)c1cccs1)[CH-]S: C, 1432